Conformers (calculated, gas phase, atoms numbered as in the SMILES, hydrogens last, from a machine-learned potential, ±0.4 kJ/mol)

**O=C[C@@]1(CO)CCC[C@@H](F)C1**

conformer: shape | relative energy (kJ/mol)
1: O1-C2-C3-C4 -4°; C2-C3-C4-O5 63°; C3-C4-O5-H15 -68°; C2 on C3 equatorial; C4 on C3 axial; F10 on C9 equatorial; hydrogen bond O5-H···O1 2.15 Å | 0.0
2: O1-C2-C3-C4 3°; C2-C3-C4-O5 -64°; C3-C4-O5-H15 69°; C2 on C3 equatorial; C4 on C3 axial; F10 on C9 equatorial; hydrogen bond O5-H···O1 2.18 Å | 0.6
3: O1-C2-C3-C4 -92°; C2-C3-C4-O5 -61°; C3-C4-O5-H15 172°; C2 on C3 axial; C4 on C3 equatorial; F10 on C9 axial | 6.6
4: O1-C2-C3-C4 -97°; C2-C3-C4-O5 -175°; C3-C4-O5-H15 -176°; C2 on C3 axial; C4 on C3 equatorial; F10 on C9 axial | 6.8
5: O1-C2-C3-C4 -113°; C2-C3-C4-O5 62°; C3-C4-O5-H15 -176°; C2 on C3 axial; C4 on C3 equatorial; F10 on C9 axial | 10.3

**O=C[C@@]1(CO)CCC[C@H](F)C1**

1: O1-C2-C3-C4 0°; C2-C3-C4-O5 -62°; C3-C4-O5-H15 70°; C2 on C3 equatorial; C4 on C3 axial; F10 on C9 axial; hydrogen bond O5-H···O1 2.17 Å | 0.0
2: O1-C2-C3-C4 136°; C2-C3-C4-O5 -73°; C3-C4-O5-H15 -82°; C2 on C3 equatorial; C4 on C3 axial; F10 on C9 axial | 2.2
3: O1-C2-C3-C4 -78°; C2-C3-C4-O5 68°; C3-C4-O5-H15 -47°; C2 on C3 axial; C4 on C3 equatorial; F10 on C9 equatorial; hydrogen bond O5-H···O1 2.22 Å | 3.8
4: O1-C2-C3-C4 104°; C2-C3-C4-O5 58°; C3-C4-O5-H15 -176°; C2 on C3 axial; C4 on C3 equatorial; F10 on C9 equatorial | 4.6
5: O1-C2-C3-C4 111°; C2-C3-C4-O5 174°; C3-C4-O5-H15 77°; C2 on C3 axial; C4 on C3 equatorial; F10 on C9 equatorial | 6.0

**O=C[C@@]1(Cc2ncn[nH]2)CCC[C@@H]([C@@H](/C=N/O)Sc2nnn[nH]2)C1**

1: O1-C2-C3-C4 24°; C2-C3-C4-C5 -85°; C3-C4-C5-N6 -122°; C12-C13-C14-C15 179°; C13-C14-C15-N16 13°; C2 on C3 equatorial; C4 on C3 axial; C14 on C13 equatorial; hydrogen bond N9-H···O1 2.23 Å; hydrogen bond O17-H···N8 2.20 Å | 0.0
2: O1-C2-C3-C4 -33°; C2-C3-C4-C5 -80°; C3-C4-C5-N6 48°; C12-C13-C14-C15 67°; C13-C14-C15-N16 8°; C2 on C3 equatorial; C4 on C3 axial; C14 on C13 equatorial; hydrogen bond N23-H···N8 2.15 Å | 3.9
3: O1-C2-C3-C4 -2°; C2-C3-C4-C5 75°; C3-C4-C5-N6 104°; C12-C13-C14-C15 62°; C13-C14-C15-N16 10°; C2 on C3 equatorial; C4 on C3 axial; C14 on C13 equatorial; hydrogen bond N9-H···O1 2.18 Å | 10.8
4: O1-C2-C3-C4 153°; C2-C3-C4-C5 -71°; C3-C4-C5-N6 52°; C12-C13-C14-C15 174°; C13-C14-C15-N16 -136°; C2 on C3 equatorial; C4 on C3 axial; C14 on C13 equatorial; hydrogen bond N23-H···N16 2.05 Å | 15.8
5: O1-C2-C3-C4 2°; C2-C3-C4-C5 74°; C3-C4-C5-N6 103°; C12-C13-C14-C15 -173°; C13-C14-C15-N16 30°; hydrogen bond N9-H···O1 2.22 Å; hydrogen bond N23-H···N16 2.05 Å | 25.8

**O=C[C@@]1(Cc2ncn[nH]2)CCC[C@H]([C@@H](/C=N\O)Sc2nnn[nH]2)C1**

1: O1-C2-C3-C4 94°; C2-C3-C4-C5 68°; C3-C4-C5-N6 -53°; C12-C13-C14-C15 165°; C13-C14-C15-N16 -121°; C2 on C3 axial; C4 on C3 equatorial; C14 on C13 equatorial; hydrogen bond N23-H···O17 1.89 Å | 0.0
2: O1-C2-C3-C4 -2°; C2-C3-C4-C5 74°; C3-C4-C5-N6 105°; C12-C13-C14-C15 -51°; C13-C14-C15-N16 -103°; C2 on C3 axial; C4 on C3 equatorial; C14 on C13 equatorial; hydrogen bond N9-H···O1 2.15 Å | 1.2
3: O1-C2-C3-C4 -95°; C2-C3-C4-C5 176°; C3-C4-C5-N6 76°; C12-C13-C14-C15 53°; C13-C14-C15-N16 39°; C2 on C3 axial; C4 on C3 equatorial; C14 on C13 equatorial | 5.9
4: O1-C2-C3-C4 -122°; C2-C3-C4-C5 61°; C3-C4-C5-N6 -82°; C12-C13-C14-C15 65°; C13-C14-C15-N16 -148°; C2 on C3 axial; C4 on C3 equatorial; C14 on C13 equatorial | 7.8
5: O1-C2-C3-C4 146°; C2-C3-C4-C5 -67°; C3-C4-C5-N6 48°; C12-C13-C14-C15 49°; C13-C14-C15-N16 42°; hydrogen bond N23-H···O1 1.85 Å | 9.4

**O=C[C@@]1(Cl)CC[C@@H]2C[C@H]3OCCC[C@]231**

1: O1-C2-C3-Cl4 -121° | 0.0
2: O1-C2-C3-Cl4 -119°; C8 on C9 equatorial; C3 on C14 axial; C7 on C14 equatorial | 4.9
3: O1-C2-C3-Cl4 118° | 8.6
4: O1-C2-C3-Cl4 122°; C8 on C9 equatorial; C3 on C14 axial; C7 on C14 equatorial | 13.3

**O=C[C@@]1(Cl)CC[C@H]2C[C@@H]3OCCC[C@@]231**

1: O1-C2-C3-Cl4 -135° | 0.0
2: O1-C2-C3-Cl4 110° | 9.0
3: O1-C2-C3-Cl4 8°; C8 on C9 equatorial; C3 on C14 axial; C7 on C14 equatorial | 18.5